## Bonds broken and formed, computed (gas phase, 298.15 K, bond dissociation enthalpies in kJ/mol, ±2 kJ/mol)

C#CC1CC(C#N)CS1 + CCl → C + C#CC1SCC(C#N)C1Cl
Broken: H-C in C#CC1CC(C#N)CS1 423.3, C-Cl in CCl 349.7
Formed: H-C in C 438.0, C-Cl in C#CC1SCC(C#N)C1Cl 348.8
ΔH = 773.0 - 786.8 = -13.8 kJ/mol

CSc1ccncc1O + ClCl → CSc1c(O)cncc1Cl + Cl
Broken: C-H in CSc1ccncc1O 473.7, Cl-Cl in ClCl 242.0
Formed: C-Cl in CSc1c(O)cncc1Cl 402.8, H-Cl in Cl 431.1
ΔH = 715.7 - 833.9 = -118.2 kJ/mol

CN=C(CC(C)C)OC + CCl → CN=C(CC(C)(C)C)OC + Cl
Broken: C-H in CN=C(CC(C)C)OC 406.1, C-Cl in CCl 349.7
Formed: C-C in CN=C(CC(C)(C)C)OC 363.9, H-Cl in Cl 431.1
ΔH = 755.8 - 795.0 = -39.2 kJ/mol